**Effects of one substituent (calculated, isolated molecules, 298.15 K, machine-learned potential, ±0.02 eV)**

Bond dissociation enthalpy:

| substituent | molecule | product | bond dissociation enthalpy (eV) |
| --- | --- | --- | --- |
| vinyl | C=CCNC(=O)C(C)N | [CH2]C=C + CC(N)C([NH])=O | 3.599 |
| ethynyl | C#CCNC(=O)C(C)N | C#C[CH2] + CC(N)C([NH])=O | 3.665 |
| formyl | CC(N)C(=O)NCC=O | CC(N)C([NH])=O + [CH2]C=O | 3.952 |
| dimethylamino | CC(N)C(=O)NCN(C)C | CC(N)C([NH])=O + [CH2]N(C)C | 4.017 |
| methoxycarbonyl | COC(=O)CNC(=O)C(C)N | [CH2]C(=O)OC + CC(N)C([NH])=O | 4.068 |
| acetamido | CC(=O)NCNC(=O)C(C)N | [CH2]NC(C)=O + CC(N)C([NH])=O | 4.145 |
| H | CNC(=O)C(C)N | [CH3] + CC(N)C([NH])=O | 4.192 |
| carbamoyl | CC(N)C(=O)NCC(N)=O | CC(N)C([NH])=O + [CH2]C(N)=O | 4.198 |
| allyl | C=CCCNC(=O)C(C)N | [CH2]CC=C + CC(N)C([NH])=O | 4.280 |
| nitro | CC(N)C(=O)NC[N+](=O)[O-] | CC(N)C([NH])=O + [CH2][N+](=O)[O-] | 4.321 |
| hydroxy | CC(N)C(=O)NCO | CC(N)C([NH])=O + [CH2]O | 4.340 |
| fluoro | CC(N)C(=O)NCF | CC(N)C([NH])=O + [CH2]F | 4.472 |

Proton affinity:

| substituent | molecule | product | proton affinity (eV) |
| --- | --- | --- | --- |
| trifluoromethyl | O=[N+]([O-])Oc1ncccc1C(F)(F)F | O=[N+]([O-])Oc1[nH+]cccc1C(F)(F)F | 8.975 |
| carbamoyl | NC(=O)c1cccnc1O[N+](=O)[O-] | NC(=O)c1ccc[nH+]c1O[N+](=O)[O-] | 9.167 |
| H | 2-nitrooxypyridine (O=[N+]([O-])Oc1ccccn1) | O=[N+]([O-])Oc1cccc[nH+]1 | 9.254 |
| ethynyl | C#Cc1cccnc1O[N+](=O)[O-] | C#Cc1ccc[nH+]c1O[N+](=O)[O-] | 9.279 |
| acetamido | CC(=O)Nc1cccnc1O[N+](=O)[O-] | CC(=O)Nc1ccc[nH+]c1O[N+](=O)[O-] | 9.373 |
| tert-butyl | CC(C)(C)c1cccnc1O[N+](=O)[O-] | CC(C)(C)c1ccc[nH+]c1O[N+](=O)[O-] | 9.458 |
| amino | Nc1cccnc1O[N+](=O)[O-] | Nc1ccc[nH+]c1O[N+](=O)[O-] | 9.524 |
| aminomethyl | NCc1cccnc1O[N+](=O)[O-] | NCc1ccc[nH+]c1O[N+](=O)[O-] | 9.528 |

| substituent | molecule | product | proton affinity (eV) |
| --- | --- | --- | --- |
| chloro | CN(CCl)C(=O)CBr | CN(CCl)C(=[OH+])CBr | 8.939 |
| methylsulfonyl | CN(CS(C)(=O)=O)C(=O)CBr | CN(CS(C)(=O)=O)C(=[OH+])CBr | 9.077 |
| hydroxy | CN(CO)C(=O)CBr | CN(CO)C(=[OH+])CBr | 9.124 |
| mercapto | CN(CS)C(=O)CBr | CN(CS)C(=[OH+])CBr | 9.129 |
| fluoromethyl | CN(CCF)C(=O)CBr | CN(CCF)C(=[OH+])CBr | 9.278 |
| 4-chlorophenyl | CN(Cc1ccc(Cl)cc1)C(=O)CBr | CN(Cc1ccc(Cl)cc1)C(=[OH+])CBr | 9.301 |
| H | CN(C)C(=O)CBr | CN(C)C(=[OH+])CBr | 9.310 |
| methoxycarbonyl | COC(=O)CN(C)C(=O)CBr | COC(=O)CN(C)C(=[OH+])CBr | 9.351 |
| methyl | CCN(C)C(=O)CBr | CCN(C)C(=[OH+])CBr | 9.380 |
| carbamoyl | CN(CC(N)=O)C(=O)CBr | CN(CC(N)=O)C(=[OH+])CBr | 9.439 |
| hydroxymethyl | CN(CCO)C(=O)CBr | CN(CCO)C(=[OH+])CBr | 9.538 |
| acetamido | CC(=O)NCN(C)C(=O)CBr | CC(=O)NCN(C)C(=[OH+])CBr | 9.642 |